Heats of reaction, computed (isolated molecules, 298.15 K, ±1.8 to 4 kJ/mol)

reaction: type; reaction enthalpy (kJ/mol); Gibbs energy of reaction (kJ/mol)
- O=C=NC(C1CC=CCC1)C1CCC1 → C=CC(N=C=O)C1CCC1 + 1,3-butadiene (C=CC=C): reverse of the Diels-Alder reaction with 1,3-butadiene; 171; 108
- CCC(N=C=O)C1CCC1 → C=CC(N=C=O)C1CCC1 + hydrogen ([H][H]): reverse of the hydrogenation of the C=C bond; 132; 97
- CC(O)C(N=C=O)C1CCC1 → C=CC(N=C=O)C1CCC1 + water (O): reverse of the addition of water to the C=C bond; 54; 5
- C=CC(CCCC)N=C=O → C=CC(N=C=O)C1CCC1 + hydrogen ([H][H]): reverse of the opening of the four-membered ring with hydrogen; 139; 111
- C=CC(N=C=O)C1CC(Cl)C1 + hydrogen chloride (Cl) → C=CC(N=C=O)C1CCC1 + chlorine (ClCl): reverse of the chlorination of a saturated carbon; 131; 129
- O=C=NC(CCCl)C1CCC1 → C=CC(N=C=O)C1CCC1 + hydrogen chloride (Cl): reverse of the addition of hydrogen chloride to the C=C bond; 66; 21
- CC(Br)C(N=C=O)C1CCC1 → C=CC(N=C=O)C1CCC1 + hydrogen bromide (Br): reverse of the addition of hydrogen bromide to the C=C bond; 84; 37
- O=C=NC(CCBr)C1CCC1 → C=CC(N=C=O)C1CCC1 + hydrogen bromide (Br): reverse of the addition of hydrogen bromide to the C=C bond; 78; 33
- c1ccc(Cc2coc(C3CC3)c2)cc1 + carbon dioxide (O=C=O) → O=C(O)c1oc(C2CC2)cc1Cc1ccccc1: reverse of the loss of carbon dioxide; 11; 57
- O=C(O)c1oc(C2CC2Cl)cc1Cc1ccccc1 + hydrogen chloride (Cl) → O=C(O)c1oc(C2CC2)cc1Cc1ccccc1 + chlorine (ClCl): reverse of the chlorination of a saturated carbon; 115; 112
- O=C(O)c1oc(C2CC2)cc1C(Cl)c1ccccc1 + hydrogen chloride (Cl) → O=C(O)c1oc(C2CC2)cc1Cc1ccccc1 + chlorine (ClCl): reverse of the chlorination of a saturated carbon; 117; 114
- COC(=O)c1oc(C2CC2)cc1Cc1ccccc1 + water (O) → O=C(O)c1oc(C2CC2)cc1Cc1ccccc1 + methanol (CO): reverse of the esterification with methanol; 20; 15
- CCCc1cc(Cc2ccccc2)c(C(=O)O)o1 → O=C(O)c1oc(C2CC2)cc1Cc1ccccc1 + hydrogen ([H][H]): reverse of the opening of the three-membered ring with hydrogen; 150; 117
- Cc1cc(C2CC2)oc1C(=O)O + toluene (Cc1ccccc1) → O=C(O)c1oc(C2CC2)cc1Cc1ccccc1 + methane (C): reverse of the exchange of groups with methane; -18; 0
- CNC(=O)c1oc(C2CC2)cc1Cc1ccccc1 + water (O) → O=C(O)c1oc(C2CC2)cc1Cc1ccccc1 + methylamine (CN): reverse of the condensation of the acid with methylamine; 36; 34
- CC(C)c1cc(Cc2ccccc2)c(C(=O)O)o1 → O=C(O)c1oc(C2CC2)cc1Cc1ccccc1 + hydrogen ([H][H]): reverse of the opening of the three-membered ring with hydrogen; 155; 121
- N#CC(O)COC[SiH3] → O=CCOC[SiH3] + hydrogen cyanide (C#N): reverse of the addition of hydrogen cyanide to the carbonyl group; 66; 17
- OCCOC[SiH3] → O=CCOC[SiH3] + hydrogen ([H][H]): reverse of the hydrogenation of the C=O bond; 86; 48
- O=C(O)COC[SiH3] + water (O) → O=CCOC[SiH3] + hydrogen peroxide (OO): reverse of the oxidation of the C(=O)-H group with hydrogen peroxide; 369; 360
- ON=CCOC[SiH3] + water (O) → O=CCOC[SiH3] + hydroxylamine (NO): reverse of the oxime formation; 58; 50
- acetaldehyde (CC=O) + COC[SiH3] → O=CCOC[SiH3] + methane (C): reverse of the exchange of groups with methane; -10; -3
- CN=CCOC[SiH3] + water (O) → O=CCOC[SiH3] + methylamine (CN): reverse of the imine formation with methylamine; 24; 16
- COC(O)COC[SiH3] → O=CCOC[SiH3] + methanol (CO): reverse of the addition of methanol to the carbonyl group; 54; -4
- formaldehyde (C=O) + CCOC[SiH3] → O=CCOC[SiH3] + methane (C): reverse of the exchange of groups with methane; -31; -28
- neopentane (CC(C)(C)C) + CCCCN → CC(C)(C)CCCCN + methane (C): reverse of the exchange of groups with methane; -5; -2
- isobutane (CC(C)C) + CCCCCN → CC(C)(C)CCCCN + methane (C): reverse of the exchange of groups with methane; -17; -8
- CC(C)(C)CCCC(N)Cl + hydrogen chloride (Cl) → CC(C)(C)CCCCN + chlorine (ClCl): reverse of the chlorination of a saturated carbon; 154; 150
- CC(C)(C)CCC(Cl)CN + hydrogen chloride (Cl) → CC(C)(C)CCCCN + chlorine (ClCl): reverse of the chlorination of a saturated carbon; 137; 133
- CCC(C)(N)C(F)(F)F → NC1(C(F)(F)F)CCC1 + hydrogen ([H][H]): reverse of the opening of the four-membered ring with hydrogen; 144; 112
- CC1(N)CCC1 + fluoroform (FC(F)F) → NC1(C(F)(F)F)CCC1 + methane (C): reverse of the exchange of groups with methane; -38; -31
- NC1(C(F)(F)F)CCC1Cl + hydrogen chloride (Cl) → NC1(C(F)(F)F)CCC1 + chlorine (ClCl): reverse of the chlorination of a saturated carbon; 127; 125
- CCCC(N)C(F)(F)F → NC1(C(F)(F)F)CCC1 + hydrogen ([H][H]): reverse of the opening of the four-membered ring with hydrogen; 132; 104
- NC1(C(F)(F)F)CC(Cl)C1 + hydrogen chloride (Cl) → NC1(C(F)(F)F)CCC1 + chlorine (ClCl): reverse of the chlorination of a saturated carbon; 130; 128
- C=C(C)CC(=O)C1CC=CCC1N(C)C → C=C(C)CC(=O)C=CN(C)C + 1,3-butadiene (C=CC=C): reverse of the Diels-Alder reaction with 1,3-butadiene; 116; 49
- C=C(C)CC(=O)C=CN(C)CCl + hydrogen chloride (Cl) → C=C(C)CC(=O)C=CN(C)C + chlorine (ClCl): reverse of the chlorination of a saturated carbon; 132; 127
- propene (C=CC) + CCC(=O)C=CN(C)C → C=C(C)CC(=O)C=CN(C)C + methane (C): reverse of the exchange of groups with methane; -24; -14
- C=C(C)C(Cl)C(=O)C=CN(C)C + hydrogen chloride (Cl) → C=C(C)CC(=O)C=CN(C)C + chlorine (ClCl): reverse of the chlorination of a saturated carbon; 118; 115
- C=C(C)CC(=O)CC(Br)N(C)C → C=C(C)CC(=O)C=CN(C)C + hydrogen bromide (Br): reverse of the addition of hydrogen bromide to the C=C bond; 54; 5
- C=C(C)CC + CN(C)C=CC=O → C=C(C)CC(=O)C=CN(C)C + methane (C): reverse of the exchange of groups with methane; -35; -26
- C=C(C)CC(=O)C(Br)C(Br)N(C)C → C=C(C)CC(=O)C=CN(C)C + bromine (BrBr): reverse of the addition of bromine to the C=C bond; 96; 44
- C=C(C)CC(C=CN(C)C)=NO + water (O) → C=C(C)CC(=O)C=CN(C)C + hydroxylamine (NO): reverse of the oxime formation; 41; 32
- C=CC1=CC(CF)CCC1 → C=CC(=C)C=CCF + ethylene (C=C): reverse of the Diels-Alder reaction with ethylene; 187; 127
- C=CC(=C)CC(O)CF → C=CC(=C)C=CCF + water (O): reverse of the addition of water to the C=C bond; 47; -2
- C=CC(=C)C=CC(F)Cl + hydrogen chloride (Cl) → C=CC(=C)C=CCF + chlorine (ClCl): reverse of the chlorination of a saturated carbon; 130; 126
- C=CC(=C)C1CC=CCC1CF → C=CC(=C)C=CCF + 1,3-butadiene (C=CC=C): reverse of the Diels-Alder reaction with 1,3-butadiene; 159; 94
- C=CC(C)C=CCF → C=CC(=C)C=CCF + hydrogen ([H][H]): reverse of the hydrogenation of the C=C bond; 102; 67
- C=CC(Br)(C=CCF)CBr → C=CC(=C)C=CCF + bromine (BrBr): reverse of the addition of bromine to the C=C bond; 94; 45
- C=C(C=CCF)C(C)Cl → C=CC(=C)C=CCF + hydrogen chloride (Cl): reverse of the addition of hydrogen chloride to the C=C bond; 61; 16
- C=CC(=C)CCCF → C=CC(=C)C=CCF + hydrogen ([H][H]): reverse of the hydrogenation of the C=C bond; 122; 84
- NC(=O)c1cc([N+](=O)[O-])c(C=O)s1 + water (O) → NC(=O)c1ccc(C=O)s1 + nitric acid (O[N+](=O)[O-]): reverse of the nitration of the aromatic ring with nitric acid; 101; 95
- Cc1ccc(C=O)s1 + formamide (NC=O) → NC(=O)c1ccc(C=O)s1 + methane (C): reverse of the exchange of groups with methane; -28; -18
- N#CC(O)c1ccc(C(N)=O)s1 → NC(=O)c1ccc(C=O)s1 + hydrogen cyanide (C#N): reverse of the addition of hydrogen cyanide to the carbonyl group; 28; -18
- COC(O)c1ccc(C(N)=O)s1 → NC(=O)c1ccc(C=O)s1 + methanol (CO): reverse of the addition of methanol to the carbonyl group; 33; -21
- NC(=O)c1sc(C=O)cc1Cl + hydrogen chloride (Cl) → NC(=O)c1ccc(C=O)s1 + chlorine (ClCl): reverse of the chlorination of the aromatic ring; 113; 110
- NC(=O)c1ccc(CO)s1 → NC(=O)c1ccc(C=O)s1 + hydrogen ([H][H]): reverse of the hydrogenation of the C=O bond; 59; 24